Conformers of COC1(OC)CCNCS1, computed (isolated molecules, atoms numbered as in the SMILES, hydrogens last, ±0.4 kJ/mol):

conformer: shape | ΔE (kJ/mol)
1: C1-O2-C3-O4 61°; O2-C3-O4-C5 55°; O2 on C3 equatorial; O4 on C3 axial | 0.00
2: C1-O2-C3-O4 58°; O2-C3-O4-C5 61°; O2 on C3 equatorial; O4 on C3 axial | 3.84
3: C1-O2-C3-O4 -101°; O2-C3-O4-C5 54°; O2 on C3 equatorial; O4 on C3 axial | 9.27
4: C1-O2-C3-O4 62°; O2-C3-O4-C5 54°; O2 on C3 equatorial; O4 on C3 axial | 12.74
5: C1-O2-C3-O4 170°; O2-C3-O4-C5 51°; O2 on C3 equatorial; O4 on C3 axial | 15.64